Enthalpies of isomers of C8H7BN4O4, calculated (isolated molecules, 298.15 K, ±3 kJ/mol):

| isomer | relative enthalpy (kJ/mol) |
| --- | --- |
| O=C(Nc1ncncc1B(O)O)c1ccon1 | 29 |
| O=C(Oc1cnc(B(O)O)nc1)n1cccn1 | 0 |